# Enthalpies of homolysis, calculated (isolated molecules, 298.15 K, ±0.02 eV)

## CCc1cccc(Br)c1

bond	radicals formed	enthalpy of homolysis (eV)
C-H	CCc1cc[c]c(Br)c1 + [H]	4.957
C-H	CCc1[c]c(Br)ccc1 + [H]	4.936
C-H	CCc1[c]ccc(Br)c1 + [H]	4.908
C-H	CCc1c[c]cc(Br)c1 + [H]	4.883
C-C	[CH2]C + Brc1c[c]ccc1	4.446
C-H	[CH2]Cc1cccc(Br)c1 + [H]	4.417
C-H	C[CH]c1cccc(Br)c1 + [H]	3.803
C-Br	CCc1c[c]ccc1 + [Br]	3.565
C-C	[CH3] + [CH2]c1cccc(Br)c1	3.373

## CCc1cccc(C(=O)OC)c1

bond	radicals formed	enthalpy of homolysis (eV)
C-H	CCc1cc[c]c(C(=O)OC)c1 + [H]	4.940
C-H	CCc1[c]c(C(=O)OC)ccc1 + [H]	4.922
C-H	CCc1c[c]cc(C(=O)OC)c1 + [H]	4.889
C-H	CCc1[c]ccc(C(=O)OC)c1 + [H]	4.884
C-C	CCc1c[c]ccc1 + CO[C]=O	4.673
C-C	[CH2]C + COC(=O)c1c[c]ccc1	4.450
C-H	[CH2]Cc1cccc(C(=O)OC)c1 + [H]	4.414
C-O	CCc1cccc([C]=O)c1 + C[O]	4.354
C-H	[CH2]OC(=O)c1cccc(CC)c1 + [H]	4.297
C-H	C[CH]c1cccc(C(=O)OC)c1 + [H]	3.799
C-O	CCc1cccc(C([O])=O)c1 + [CH3]	3.786
C-C	[CH3] + [CH2]c1cccc(C(=O)OC)c1	3.379